Bond dissociation enthalpy by substituent (computed, gas phase, 298.15 K, ±0.6 kcal/mol)

| substituent | molecule | product | bond dissociation enthalpy (kcal/mol) |
| --- | --- | --- | --- |
| cyano | CN(C)c1ccc2ccc(C#N)cc2n1 | CN(C)c1[c]cc2ccc(C#N)cc2n1 + [H] | 110.6 |
| chloro | CN(C)c1ccc2ccc(Cl)cc2n1 | CN(C)c1[c]cc2ccc(Cl)cc2n1 + [H] | 110.7 |
| acetamido | CC(=O)Nc1ccc2ccc(N(C)C)nc2c1 | CC(=O)Nc1ccc2c[c]c(N(C)C)nc2c1 + [H] | 110.7 |
| bromo | CN(C)c1ccc2ccc(Br)cc2n1 | CN(C)c1[c]cc2ccc(Br)cc2n1 + [H] | 110.7 |
| dimethylamino | CN(C)c1ccc2ccc(N(C)C)nc2c1 | CN(C)c1ccc2c[c]c(N(C)C)nc2c1 + [H] | 110.7 |
| methylthio | CSc1ccc2ccc(N(C)C)nc2c1 | CSc1ccc2c[c]c(N(C)C)nc2c1 + [H] | 110.8 |
| fluoro | CN(C)c1ccc2ccc(F)cc2n1 | CN(C)c1[c]cc2ccc(F)cc2n1 + [H] | 110.8 |
| hydroxy | CN(C)c1ccc2ccc(O)cc2n1 | CN(C)c1[c]cc2ccc(O)cc2n1 + [H] | 110.8 |